## Calculated reaction thermochemistry (gas phase, 298.15 K, ±1.8 to 4 kJ/mol)

reaction: type; heat of reaction (kJ/mol)
Nc1cc(N)sn1 + ClCl ⇌ Nc1nsc(N)c1Cl + Cl: chlorination of the aromatic ring; -123.3
COC(C(=O)CC(C)(C)C)C(C)Oc1nc[nH]c1C + ClCl ⇌ COC(C(=O)CC(C)(C)C)C(C)Oc1nc(Cl)[nH]c1C + Cl: chlorination of the aromatic ring; -117.2
SC[SiH2]Br + ClCl ⇌ SC(Cl)[SiH2]Br + Cl: chlorination of a saturated carbon; -106.5
CS(=O)(=O)c1cccc(C(=O)OCC(=O)O)c1 + O[N+](=O)[O-] ⇌ CS(=O)(=O)c1cc(C(=O)OCC(=O)O)cc([N+](=O)[O-])c1 + O: nitration of the aromatic ring with nitric acid; -106.8
c1cc(CCC23CCCNC2CCC3)n[nH]1 + C ⇌ CC12CCCNC1CCC2 + CCc1cc[nH]n1: exchange of groups with methane; 12.7
CC(CCC(C)(C)C)P(=O)(O)O + C ⇌ CC + CC(C)(C)CCCP(=O)(O)O: exchange of groups with methane; 10.3
CS(=O)CC(N=O)C(=O)O + C ⇌ CC(CS(C)=O)N=O + O=CO: exchange of groups with methane; 21.0
O=CCSCCO + OO ⇌ O=CCS(=O)CCO + O: oxidation of the sulfur atom with hydrogen peroxide; -208.3